Electron affinities of radicals (calculated, gas phase, 298.15 K, machine-learned potential, ±0.5 kcal/mol):

| radical | anion | electron affinity (kcal/mol) |
| --- | --- | --- |
| O=C(O)[CH]OCBr | O=C(O)[CH-]OCBr | 47.1 |
| [NH]c1ccc(COCC(F)(F)F)cc1 | [NH-]c1ccc(COCC(F)(F)F)cc1 | 47.7 |
| [NH]c1ccc(COCBr)cc1 | [NH-]c1ccc(COCBr)cc1 | 48.3 |
| O=C(O)[CH]COCCc1ccccc1 | O=C(O)[CH-]COCCc1ccccc1 | 50.1 |
| O=C(O)[CH]OCC(=O)O | O=C(O)[CH-]OCC(=O)O | 56.7 |
| [O]C(=O)CCOCCc1ccccc1 | O=C([O-])CCOCCc1ccccc1 | 83.5 |
| [O]C(=O)COCBr | O=C([O-])COCBr | 94.0 |
| [O]C(=O)COCC(=O)O | O=C([O-])COCC(=O)O | 106.2 |